Computed molecules in contact (gas phase, best geometry found, against the relaxed molecules far apart, machine-learned potential, ±0.004 eV):

| pair | binding energy (eV) | closest contact |
| --- | --- | --- |
| O=C1OC[C@@H]1Cl with N-methylacetamide (CNC(C)=O) | 0.442 | H···O 2.38 Å |

21
O=C1OC[C@@H]1Cl and CNC(C)=O, binding energy 0.442 eV
O 0.132 -1.498 1.818
C -0.783 -0.803 1.523
O -0.931 0.534 1.746
C -2.239 0.554 1.080
C -2.124 -0.943 0.807
Cl -3.286 -1.985 1.628
H -3.017 0.842 1.777
H -2.198 1.181 0.196
H -2.034 -1.230 -0.232
C 1.274 2.117 -0.429
N 1.771 0.791 -0.738
C 0.933 -0.201 -1.100
C 1.550 -1.563 -1.278
O -0.268 -0.005 -1.257
H 0.632 2.460 -1.236
H 0.701 2.115 0.498
H 2.119 2.793 -0.332
H 2.723 0.561 -0.528
H 2.635 -1.528 -1.351
H 1.138 -2.021 -2.173
H 1.272 -2.172 -0.419